Electron affinities of radicals (calculated, gas phase, 298.15 K, ±1.9 kJ/mol):

radical	anion	electron affinity (kJ/mol)
[CH2]C(=O)OCCCN	[CH2-]C(=O)OCCCN	193
CC(=O)OCCC[NH]	CC(=O)OCCC[NH-]	93